**Calculated geometry and vibrations of C=CC/N=C(/CC(F)(F)F)OC, C7H10F3NO (isolated molecules, Å, at the energy minimum)**

22
C7H10F3NO
H -2.1795 1.9285 -1.4924
C -0.2290 2.3669 -2.1315
F -1.6379 0.3230 2.2640
N -0.3915 0.4248 -0.6513
H 3.1064 -1.7234 0.5779
F -1.7373 -1.7062 2.9759
H -1.9959 3.3846 -2.6288
H 1.2580 1.7224 -0.7495
F 0.1503 -0.6652 2.9356
H -0.3938 -2.3903 0.9709
C 0.5059 1.2789 -1.4098
C -0.9997 -0.8426 2.2660
O 1.4759 -0.6612 0.0912
C -0.7705 -1.3757 0.8709
C -1.5427 2.5710 -2.0818
H 1.7052 -2.7277 0.1768
H 0.3950 3.0247 -2.7261
H 1.7891 -1.8866 1.7507
H -1.7391 -1.4059 0.3817
H 1.0695 0.6766 -2.1301
C 0.1289 -0.4906 0.0467
C 2.0329 -1.8259 0.6930

Harmonic vibrations (cm^-1): 20, 42, 69, 101, 122, 142, 157, 216, 231, 267, 283, 324, 400, 442, 532, 542, 560, 576, 599, 657, 745, 843, 861, 925, 944, 950, 986, 1023, 1025, 1108, 1130, 1140, 1178, 1181, 1210, 1258, 1276, 1298, 1322, 1338, 1397, 1400, 1445, 1466, 1475, 1488, 1515, 1523, 1698, 1740, 3005, 3035, 3047, 3106, 3133, 3149, 3163, 3166, 3168, 3254
Zero-point energy: 106.4 kcal/mol
Entropy at 298.15 K (vibrations below 60 cm^-1 counted as 60): 471.0 J/(mol K)
Rotational constants (GHz): 1.334, 0.565, 0.438